Computed conformers (isolated molecules, atoms numbered as in the SMILES, hydrogens last, ±0.1 kcal/mol)

COC(=O)COCOCc1ccc(F)cc1

conformer  shape                                                                                    energy above the lowest (kcal/mol)
1          C1-O2-C3-O4 -3°; O2-C3-C5-O6 -141°; C3-C5-O6-C7 81°; C5-O6-C7-O8 -61°; O6-C7-O8-C9 -74°  0.00
2          C1-O2-C3-O4 1°; O2-C3-C5-O6 3°; C3-C5-O6-C7 -82°; C5-O6-C7-O8 -65°; O6-C7-O8-C9 -62°     2.19
3          C1-O2-C3-O4 1°; O2-C3-C5-O6 30°; C3-C5-O6-C7 -156°; C5-O6-C7-O8 65°; O6-C7-O8-C9 55°     2.24
4          C1-O2-C3-O4 1°; O2-C3-C5-O6 35°; C3-C5-O6-C7 -141°; C5-O6-C7-O8 65°; O6-C7-O8-C9 68°     2.91
5          C1-O2-C3-O4 2°; O2-C3-C5-O6 31°; C3-C5-O6-C7 71°; C5-O6-C7-O8 -180°; O6-C7-O8-C9 67°     3.64

CO/C(CCN)=N\COc1ccccc1

conformer  shape                                                                                       energy above the lowest (kcal/mol)
1          C1-O2-C3-C4 0°; O2-C3-C4-C5 174°; C3-C4-C5-N6 -66°; C4-C5-N6-H23 78°; C3-N7-C8-O9 -177°     0.00
2          C1-O2-C3-C4 5°; O2-C3-C4-C5 -180°; C3-C4-C5-N6 66°; C4-C5-N6-H23 57°; C3-N7-C8-O9 167°      1.85
3          C1-O2-C3-C4 2°; O2-C3-C4-C5 -179°; C3-C4-C5-N6 178°; C4-C5-N6-H23 -172°; C3-N7-C8-O9 -173°  2.71
4          C1-O2-C3-C4 10°; O2-C3-C4-C5 87°; C3-C4-C5-N6 68°; C4-C5-N6-H23 -47°; C3-N7-C8-O9 -172°     2.85
5          C1-O2-C3-C4 1°; O2-C3-C4-C5 180°; C3-C4-C5-N6 180°; C4-C5-N6-H23 -60°; C3-N7-C8-O9 175°     3.49

CC(C)(C)[C@@]1(CCCc2cnccn2)CCCNCC1

conformer  shape                                                                                       energy above the lowest (kcal/mol)
1          C1-C2-C5-C6 166°; C2-C5-C6-C7 166°; C5-C6-C7-C8 173°; C6-C7-C8-C9 -66°; C7-C8-C9-C10 117°   0.00
2          C1-C2-C5-C6 -74°; C2-C5-C6-C7 165°; C5-C6-C7-C8 177°; C6-C7-C8-C9 60°; C7-C8-C9-C10 70°     0.43
3          C1-C2-C5-C6 74°; C2-C5-C6-C7 -165°; C5-C6-C7-C8 -177°; C6-C7-C8-C9 179°; C7-C8-C9-C10 107°  0.74
4          C1-C2-C5-C6 80°; C2-C5-C6-C7 -59°; C5-C6-C7-C8 -171°; C6-C7-C8-C9 -60°; C7-C8-C9-C10 -72°   1.37
5          C1-C2-C5-C6 71°; C2-C5-C6-C7 86°; C5-C6-C7-C8 179°; C6-C7-C8-C9 178°; C7-C8-C9-C10 99°      1.67

CO/C(Cc1ccc(C#N)cc1)=N/CCCO

conformer  shape                                                                                                                              energy above the lowest (kcal/mol)
1          C1-O2-C3-C4 -178°; O2-C3-C4-C5 107°; C3-C4-C5-C6 -33°; C3-N13-C14-C15 122°; N13-C14-C15-C16 60°; hydrogen bond O17-H···N13 1.96 Å  0.00
2          C1-O2-C3-C4 -179°; O2-C3-C4-C5 94°; C3-C4-C5-C6 129°; C3-N13-C14-C15 162°; N13-C14-C15-C16 56°; hydrogen bond O17-H···N13 1.97 Å   0.27
3          C1-O2-C3-C4 -178°; O2-C3-C4-C5 98°; C3-C4-C5-C6 -45°; C3-N13-C14-C15 134°; N13-C14-C15-C16 -68°                                    1.13
4          C1-O2-C3-C4 -177°; O2-C3-C4-C5 70°; C3-C4-C5-C6 66°; C3-N13-C14-C15 145°; N13-C14-C15-C16 -65°                                     1.13
5          C1-O2-C3-C4 -177°; O2-C3-C4-C5 81°; C3-C4-C5-C6 112°; C3-N13-C14-C15 133°; N13-C14-C15-C16 -67°                                    1.29